**Conformers, calculated (isolated molecules, atoms numbered as in the SMILES, hydrogens last, ±0.1 kcal/mol)**

COCC#CCCC(C)=O

conformer	shape	energy above the lowest (kcal/mol)
1	C1-O2-C3-C4 68°; C5-C6-C7-C8 -60°; C6-C7-C8-C9 116°	0.00
2	C1-O2-C3-C4 66°; C5-C6-C7-C8 180°; C6-C7-C8-C9 -180°	0.01
3	C1-O2-C3-C4 -66°; C5-C6-C7-C8 -179°; C6-C7-C8-C9 -180°	0.18
4	C1-O2-C3-C4 66°; C5-C6-C7-C8 64°; C6-C7-C8-C9 -114°	0.72
5	C1-O2-C3-C4 180°; C5-C6-C7-C8 180°; C6-C7-C8-C9 179°	0.98

C[C@@H](O)[C@H](C)O

conformer	shape	energy above the lowest (kcal/mol)
1	C1-C2-O3-H11 -45°; C1-C2-C4-C5 59°; C2-C4-O6-H16 -51°	0.00
2	C1-C2-O3-H11 -169°; C1-C2-C4-C5 60°; C2-C4-O6-H16 -43°; hydrogen bond O6-H···O3 2.27 Å	0.40
3	C1-C2-O3-H11 -49°; C1-C2-C4-C5 -180°; C2-C4-O6-H16 171°	1.77
4	C1-C2-O3-H11 -42°; C1-C2-C4-C5 75°; C2-C4-O6-H16 -161°	3.85